Bonds broken and formed, computed (isolated molecules, 298.15 K, bond dissociation enthalpies in kJ/mol, from a machine-learned potential, ±2 kJ/mol)

NC(=O)c1[nH]nnc1NO + [H][H] -> NO + NC(=O)c1cnn[nH]1; broken N-C in NC(=O)c1[nH]nnc1NO 384, H-H in [H][H] 435; formed N-H in NO 355, C-H in NC(=O)c1cnn[nH]1 498; ΔH 819 - 853 = -34 kJ/mol

COCC=CC(=O)CC(=O)OC + C -> CCC(=O)C=CCOC + COC=O; broken C-C in COCC=CC(=O)CC(=O)OC 358, C-H in C 438; formed C-C in CCC(=O)C=CCOC 352, C-H in COC=O 416; ΔH 796 - 768 = 28 kJ/mol